Reaction thermochemistry, computed (isolated molecules, 298.15 K, from a machine-learned potential, ±3 kJ/mol)

reaction,type,reaction enthalpy (kJ/mol)
CC(C)C1C2C=CC=CC21 + BrBr ⇌ CC(C)C1C2C=CC(Br)C(Br)C21,addition of bromine to the C=C bond,-98
COC(=O)C1C2C=CC=CC21 + [H][H] ⇌ COC(=O)C1C2C=CCCC21,hydrogenation of the C=C bond,-90